## Bond lengths and angles, calculated (isolated molecules, atoms numbered as in the SMILES, hydrogens last)

### CS[C@H]1CCC[C@@H]([N+](=O)[O-])N1

bond: length (Å)
C1-S2: 1.801
S2-C3: 1.801
C3-C4: 1.527
C4-C5: 1.527
C5-C6: 1.526
C6-C7: 1.523
C7-N8: 1.502
N8=O9: 1.220
N8-O10: 1.220
C7-N11: 1.443
N11-C3: 1.463
C1-H12: 1.088
C1-H13: 1.087
C1-H14: 1.086
C3-H15: 1.095
C4-H16: 1.090
C4-H17: 1.094
C5-H18: 1.093
C5-H19: 1.089
C6-H20: 1.090
C6-H21: 1.092
C7-H22: 1.089
N11-H23: 1.016

angle: value (degrees)
C1-S2-C3: 99.6
S2-C3-C4: 108.8
S2-C3-N11: 110.0
C4-C3-N11: 113.0
C3-C4-C5: 110.3
C4-C5-C6: 111.0
C5-C6-C7: 108.4
C6-C7-N8: 108.1
C6-C7-N11: 114.4
N8-C7-N11: 108.3
C7-N8-O9: 117.0
C7-N8-O10: 117.2
O9-N8-O10: 125.7
C7-N11-C3: 110.6

### CP(C)[C@H]1C[C@H]2CCCCS[C@@H]21

bond: length (Å)
C1-P2: 1.838
P2-C3: 1.838
P2-C4: 1.833
C4-C5: 1.551
C5-C6: 1.546
C6-C7: 1.512
C7-C8: 1.527
C8-C9: 1.533
C9-C10: 1.533
C10-S11: 1.816
S11-C12: 1.798
C12-C4: 1.547
C12-C6: 1.540
C1-H13: 1.089
C1-H14: 1.091
C1-H15: 1.090
C3-H16: 1.090
C3-H17: 1.091
C3-H18: 1.090
C4-H19: 1.094
C5-H20: 1.088
C5-H21: 1.092
C6-H22: 1.094
C7-H23: 1.094
C7-H24: 1.093
C8-H25: 1.092
C8-H26: 1.094
C9-H27: 1.092
C9-H28: 1.092
C10-H29: 1.089
C10-H30: 1.091
C12-H31: 1.093

angle: value (degrees)
C1-P2-C3: 99.5
C1-P2-C4: 98.8
C3-P2-C4: 98.6
P2-C4-C5: 119.0
P2-C4-C12: 117.5
C5-C4-C12: 87.0
C4-C5-C6: 88.5
C5-C6-C7: 120.2
C5-C6-C12: 87.4
C7-C6-C12: 116.8
C6-C7-C8: 113.6
C7-C8-C9: 116.2
C8-C9-C10: 114.5
C9-C10-S11: 116.8

### CP(C)[C@H]1C[C@@H]2CCCCS[C@H]21

bond: length (Å)
C1-P2: 1.841
P2-C3: 1.837
P2-C4: 1.845
C4-C5: 1.554
C5-C6: 1.543
C6-C7: 1.512
C7-C8: 1.526
C8-C9: 1.531
C9-C10: 1.534
C10-S11: 1.812
S11-C12: 1.804
C12-C4: 1.552
C12-C6: 1.539
C1-H13: 1.092
C1-H14: 1.090
C1-H15: 1.089
C3-H16: 1.092
C3-H17: 1.090
C3-H18: 1.088
C4-H19: 1.092
C5-H20: 1.090
C5-H21: 1.091
C6-H22: 1.093
C7-H23: 1.095
C7-H24: 1.093
C8-H25: 1.094
C8-H26: 1.092
C9-H27: 1.092
C9-H28: 1.092
C10-H29: 1.090
C10-H30: 1.091
C12-H31: 1.092

angle: value (degrees)
C1-P2-C3: 98.2
C1-P2-C4: 96.9
C3-P2-C4: 100.2
P2-C4-C5: 111.0
P2-C4-C12: 115.7
C5-C4-C12: 86.5
C4-C5-C6: 88.8
C5-C6-C7: 119.9
C5-C6-C12: 87.3
C7-C6-C12: 117.3
C6-C7-C8: 113.7
C7-C8-C9: 115.8
C8-C9-C10: 114.4
C9-C10-S11: 116.7

### CP(C)[C@H]1C[C@@H]2CCCCS[C@@H]21

bond: length (Å)
C1-P2: 1.837
P2-C3: 1.837
P2-C4: 1.838
C4-C5: 1.550
C5-C6: 1.544
C6-C7: 1.514
C7-C8: 1.533
C8-C9: 1.528
C9-C10: 1.523
C10-S11: 1.810
S11-C12: 1.796
C12-C4: 1.551
C12-C6: 1.554
C1-H13: 1.090
C1-H14: 1.091
C1-H15: 1.089
C3-H16: 1.091
C3-H17: 1.090
C3-H18: 1.090
C4-H19: 1.093
C5-H20: 1.090
C5-H21: 1.090
C6-H22: 1.093
C7-H23: 1.093
C7-H24: 1.093
C8-H25: 1.095
C8-H26: 1.091
C9-H27: 1.092
C9-H28: 1.094
C10-H29: 1.090
C10-H30: 1.093
C12-H31: 1.092

angle: value (degrees)
C1-P2-C3: 99.4
C1-P2-C4: 98.8
C3-P2-C4: 98.5
P2-C4-C5: 113.7
P2-C4-C12: 111.8
C5-C4-C12: 89.2
C4-C5-C6: 89.4
C5-C6-C7: 118.2
C5-C6-C12: 89.3
C7-C6-C12: 119.6
C6-C7-C8: 113.9
C7-C8-C9: 114.7
C8-C9-C10: 116.1
C9-C10-S11: 115.8